# Calculated acidities (gas phase, 298.15 K, ±0.02 eV)

## O=CCC(CCO)N=O

| ion formed | atom | deprotonation enthalpy (eV) |
| --- | --- | --- |
| O=C[CH-]C(CCO)N=O | C | 14.810 |
| O=CCC(CC[O-])N=O | O | 15.636 |

## O=CCCN=O

| ion formed | atom | deprotonation enthalpy (eV) |
| --- | --- | --- |
| O=C[CH-]CN=O | C | 15.235 |

## O=NC(CO)CCO

| ion formed | atom | deprotonation enthalpy (eV) |
| --- | --- | --- |
| O=NC(C[O-])CCO | O | 15.046 |
| O=NC(CO)CC[O-] | O | 15.189 |